Heats of reaction, computed (gas phase, 298.15 K, ±3 kJ/mol):

| reaction | type | ΔH (kJ/mol) |
| --- | --- | --- |
| C#Cc1cc2ccc(CN)cc2o1 + chlorine (ClCl) → C#Cc1oc2cc(CN)ccc2c1Cl + hydrogen chloride (Cl) | chlorination of the aromatic ring | -110.9 |
| C#Cc1cc2ccc(CN)cc2o1 + chlorine (ClCl) → C#Cc1cc2ccc(C(N)Cl)cc2o1 + hydrogen chloride (Cl) | chlorination of a saturated carbon | -142.3 |
| CC1(C=O)OCCO1 + methane (C) → formaldehyde (C=O) + CC1(C)OCCO1 | exchange of groups with methane | 25.7 |
| CC1(C=O)OCCO1 + chlorine (ClCl) → CC1(C=O)OCC(Cl)O1 + hydrogen chloride (Cl) | chlorination of a saturated carbon | -136.4 |
| C=CC(C=O)CC(C=C)C(F)F + hydrogen ([H][H]) → C=CC(CC(C=O)CC)C(F)F | hydrogenation of the C=C bond | -123.1 |
| C=CC(C=O)CC(C=C)C(F)F + methanol (CO) → C=CC(CC(C=C)C(O)OC)C(F)F | addition of methanol to the carbonyl group | -40.8 |
| CSc1cccc(Br)n1 + hydrogen peroxide (OO) → CS(=O)c1cccc(Br)n1 + water (O) | oxidation of the sulfur atom with hydrogen peroxide | -201.7 |
| CSc1cccc(Br)n1 + nitric acid (O[N+](=O)[O-]) → CSc1cc([N+](=O)[O-])cc(Br)n1 + water (O) | nitration of the aromatic ring with nitric acid | -111.6 |
| CC1CC(O)OC1=O → CC1CC(=O)OC1=O + hydrogen ([H][H]) | loss of hydrogen from the alcohol | 40.6 |
| CC1CC(O)OC1=O → CC1C=COC1=O + water (O) | loss of water | 74.9 |
| CON1CC1 + chlorine (ClCl) → CON1CC1Cl + hydrogen chloride (Cl) | chlorination of a saturated carbon | -119.5 |
| CON1CC1 + chlorine (ClCl) → ClCON1CC1 + hydrogen chloride (Cl) | chlorination of a saturated carbon | -136.1 |